Effects of one substituent (computed, gas phase, 298.15 K, ±0.5 kcal/mol)

Bond dissociation enthalpy

substituent: molecule; product; bond dissociation enthalpy (kcal/mol)
H: NC(=O)CNS(=O)(=O)c1ccccc1; NC(=O)C[N]S(=O)(=O)c1ccccc1 + [H]; 101.3
tert-butyl: CC(C)(C)c1cccc(S(=O)(=O)NCC(N)=O)c1; CC(C)(C)c1cccc(S(=O)(=O)[N]CC(N)=O)c1 + [H]; 101.4
carboxy: NC(=O)CNS(=O)(=O)c1cccc(C(=O)O)c1; NC(=O)C[N]S(=O)(=O)c1cccc(C(=O)O)c1 + [H]; 101.5
dimethylamino: CN(C)c1cccc(S(=O)(=O)NCC(N)=O)c1; CN(C)c1cccc(S(=O)(=O)[N]CC(N)=O)c1 + [H]; 101.6
ethyl: CCc1cccc(S(=O)(=O)NCC(N)=O)c1; CCc1cccc(S(=O)(=O)[N]CC(N)=O)c1 + [H]; 101.6
methyl: Cc1cccc(S(=O)(=O)NCC(N)=O)c1; Cc1cccc(S(=O)(=O)[N]CC(N)=O)c1 + [H]; 101.8
amino: NC(=O)CNS(=O)(=O)c1cccc(N)c1; NC(=O)C[N]S(=O)(=O)c1cccc(N)c1 + [H]; 101.8
hydroxy: NC(=O)CNS(=O)(=O)c1cccc(O)c1; NC(=O)C[N]S(=O)(=O)c1cccc(O)c1 + [H]; 101.8
cyclopropyl: NC(=O)CNS(=O)(=O)c1cccc(C2CC2)c1; NC(=O)C[N]S(=O)(=O)c1cccc(C2CC2)c1 + [H]; 102.0
isopropyl: CC(C)c1cccc(S(=O)(=O)NCC(N)=O)c1; CC(C)c1cccc(S(=O)(=O)[N]CC(N)=O)c1 + [H]; 102.0
bromo: NC(=O)CNS(=O)(=O)c1cccc(Br)c1; NC(=O)C[N]S(=O)(=O)c1cccc(Br)c1 + [H]; 102.2
chloro: NC(=O)CNS(=O)(=O)c1cccc(Cl)c1; NC(=O)C[N]S(=O)(=O)c1cccc(Cl)c1 + [H]; 102.2
vinyl: C=Cc1cccc(S(=O)(=O)NCC(N)=O)c1; C=Cc1cccc(S(=O)(=O)[N]CC(N)=O)c1 + [H]; 102.2
acetamido: CC(=O)Nc1cccc(S(=O)(=O)NCC(N)=O)c1; CC(=O)Nc1cccc(S(=O)(=O)[N]CC(N)=O)c1 + [H]; 102.2
mercapto: NC(=O)CNS(=O)(=O)c1cccc(S)c1; NC(=O)C[N]S(=O)(=O)c1cccc(S)c1 + [H]; 102.4
methylthio: CSc1cccc(S(=O)(=O)NCC(N)=O)c1; CSc1cccc(S(=O)(=O)[N]CC(N)=O)c1 + [H]; 102.4
methoxy: COc1cccc(S(=O)(=O)NCC(N)=O)c1; COc1cccc(S(=O)(=O)[N]CC(N)=O)c1 + [H]; 102.4
ethynyl: C#Cc1cccc(S(=O)(=O)NCC(N)=O)c1; C#Cc1cccc(S(=O)(=O)[N]CC(N)=O)c1 + [H]; 102.6
aminomethyl: NCc1cccc(S(=O)(=O)NCC(N)=O)c1; NCc1cccc(S(=O)(=O)[N]CC(N)=O)c1 + [H]; 102.9
carbamoyl: NC(=O)CNS(=O)(=O)c1cccc(C(N)=O)c1; NC(=O)C[N]S(=O)(=O)c1cccc(C(N)=O)c1 + [H]; 102.9
fluoro: NC(=O)CNS(=O)(=O)c1cccc(F)c1; NC(=O)C[N]S(=O)(=O)c1cccc(F)c1 + [H]; 103.1
methoxycarbonyl: COC(=O)c1cccc(S(=O)(=O)NCC(N)=O)c1; COC(=O)c1cccc(S(=O)(=O)[N]CC(N)=O)c1 + [H]; 103.1
acetyl: CC(=O)c1cccc(S(=O)(=O)NCC(N)=O)c1; CC(=O)c1cccc(S(=O)(=O)[N]CC(N)=O)c1 + [H]; 103.2
trifluoromethyl: NC(=O)CNS(=O)(=O)c1cccc(C(F)(F)F)c1; NC(=O)C[N]S(=O)(=O)c1cccc(C(F)(F)F)c1 + [H]; 103.4
formyl: NC(=O)CNS(=O)(=O)c1cccc(C=O)c1; NC(=O)C[N]S(=O)(=O)c1cccc(C=O)c1 + [H]; 103.4
cyano: N#Cc1cccc(S(=O)(=O)NCC(N)=O)c1; N#Cc1cccc(S(=O)(=O)[N]CC(N)=O)c1 + [H]; 103.6
nitro: NC(=O)CNS(=O)(=O)c1cccc([N+](=O)[O-])c1; NC(=O)C[N]S(=O)(=O)c1cccc([N+](=O)[O-])c1 + [H]; 103.9
hydroxymethyl: NC(=O)CNS(=O)(=O)c1cccc(CO)c1; NC(=O)C[N]S(=O)(=O)c1cccc(CO)c1 + [H]; 105.6
acetoxy: CC(=O)Oc1cccc(S(=O)(=O)NCC(N)=O)c1; CC(=O)Oc1cccc(S(=O)(=O)[N]CC(N)=O)c1 + [H]; 106.1
methylsulfonyl: CS(=O)(=O)c1cccc(S(=O)(=O)NCC(N)=O)c1; CS(=O)(=O)c1cccc(S(=O)(=O)[N]CC(N)=O)c1 + [H]; 106.5

Proton affinity

substituent: molecule; product; proton affinity (kcal/mol)
cyano: N#CCN=C=N; N#CC[NH+]=C=N; 190.6
chloro: N=C=NCCl; N=C=[NH+]CCl; 194.4
bromo: N=C=NCBr; N=C=[NH+]CBr; 194.6
methylsulfonyl: CS(=O)(=O)CN=C=N; CS(=O)(=O)C[NH+]=C=N; 197.1
difluoromethyl: N=C=NCC(F)F; N=C=[NH+]CC(F)F; 198.6
4-nitrophenyl: N=C=NCc1ccc([N+](=O)[O-])cc1; N=C=[NH+]Cc1ccc([N+](=O)[O-])cc1; 199.3
cyanomethyl: N#CCCN=C=N; N#CCC[NH+]=C=N; 199.5
mercapto: N=C=NCS; N=C=[NH+]CS; 200.9
4-pyridyl: N=C=NCc1ccncc1; N=C=[NH+]Cc1ccncc1; 201.1
4-cyanophenyl: N#Cc1ccc(CN=C=N)cc1; N#Cc1ccc(C[NH+]=C=N)cc1; 201.1
hydroxy: N=C=NCO; N=C=[NH+]CO; 201.2
ethynyl: C#CCN=C=N; C#CC[NH+]=C=N; 201.2
formyl: N=C=NCC=O; N=C=[NH+]CC=O; 201.6
H: CN=C=N; C[NH+]=C=N; 201.9
fluoromethyl: N=C=NCCF; N=C=[NH+]CCF; 202.2
chloromethyl: N=C=NCCCl; N=C=[NH+]CCCl; 202.2
methoxy: COCN=C=N; COC[NH+]=C=N; 203.0
4-(trifluoromethyl)phenyl: N=C=NCc1ccc(C(F)(F)F)cc1; N=C=[NH+]Cc1ccc(C(F)(F)F)cc1; 203.3
methylthio: CSCN=C=N; CSC[NH+]=C=N; 203.7
phenoxy: N=C=NCOc1ccccc1; N=C=[NH+]COc1ccccc1; 203.8
vinyl: C=CCN=C=N; C=CC[NH+]=C=N; 204.5
methyl: CCN=C=N; CC[NH+]=C=N; 204.5
methoxycarbonyl: COC(=O)CN=C=N; COC(=O)C[NH+]=C=N; 205.1
propynyl: CC#CCN=C=N; CC#CC[NH+]=C=N; 205.1
4-chlorophenyl: N=C=NCc1ccc(Cl)cc1; N=C=[NH+]Cc1ccc(Cl)cc1; 205.7
2-furyl: N=C=NCc1ccco1; N=C=[NH+]Cc1ccco1; 206.2
carbamoyl: N=C=NCC(N)=O; N=C=[NH+]CC(N)=O; 206.5
tert-butyl: CC(C)(C)CN=C=N; CC(C)(C)C[NH+]=C=N; 206.9
cyclobutyl: N=C=NCC1CCC1; N=C=[NH+]CC1CCC1; 206.9
2-thienyl: N=C=NCc1cccs1; N=C=[NH+]Cc1cccs1; 206.9
cyclopropyl: N=C=NCC1CC1; N=C=[NH+]CC1CC1; 207.5
amino: N=C=NCN; N=C=[NH+]CN; 207.6
allyl: C=CCCN=C=N; C=CCC[NH+]=C=N; 207.6
hydroxymethyl: N=C=NCCO; N=C=[NH+]CCO; 208.1
methoxymethyl: COCCN=C=N; COCC[NH+]=C=N; 208.9
carboxymethyl: N=C=NCCC(=O)O; N=C=[NH+]CCC(=O)O; 209.1
acetamido: CC(=O)NCN=C=N; CC(=O)NC[NH+]=C=N; 209.7
benzyl: N=C=NCCc1ccccc1; N=C=[NH+]CCc1ccccc1; 210.7
4-aminophenyl: N=C=NCc1ccc(N)cc1; N=C=[NH+]Cc1ccc(N)cc1; 212.6
aminomethyl: N=C=NCCN; N=C=[NH+]CCN; 212.8